## Vibrations (computed, isolated molecules, harmonic)

### O=[N+]([O-])[C@@H]1CO[C@H](Cl)C1, C4H6ClNO3

Frequencies (harmonic, cm-1): 34, 57, 147, 254, 310, 363, 411, 506, 531, 629, 719, 736, 823, 868, 927, 964, 988, 1000, 1066, 1113, 1143, 1206, 1244, 1256, 1302, 1331, 1344, 1350, 1393, 1416, 1480, 1523, 1614, 3085, 3097, 3124, 3162, 3170, 3176
Zero-point energy: 69.8 kcal/mol
Entropy at 298.15 K (vibrations below 60 cm^-1 counted as 60): 377.9 J/(mol K)
Rotational constants (GHz): 2.087, 1.195, 1.020

### O=[N+]([O-])[C@@H]1CO[C@H](O)C1, C4H7NO4

Frequencies (harmonic, cm-1): 51, 119, 163, 266, 295, 399, 447, 517, 568, 657, 727, 734, 815, 848, 893, 944, 972, 1010, 1045, 1088, 1104, 1139, 1221, 1257, 1269, 1328, 1332, 1340, 1367, 1400, 1420, 1473, 1483, 1520, 1615, 3046, 3093, 3137, 3143, 3153, 3168, 3738
Zero-point energy: 79.1 kcal/mol
Entropy at 298.15 K (vibrations below 60 cm^-1 counted as 60): 366.0 J/(mol K)
Rotational constants (GHz): 3.112, 1.347, 1.178

### O=[N+]([O-])N[C@@H]1C[C@@H](S)CO1, C4H8N2O3S

Frequencies (harmonic, cm-1): 34, 70, 83, 153, 188, 241, 279, 357, 402, 470, 584, 628, 654, 702, 721, 779, 802, 887, 927, 933, 952, 979, 1024, 1085, 1091, 1096, 1150, 1220, 1238, 1258, 1305, 1314, 1352, 1366, 1385, 1392, 1462, 1490, 1524, 1678, 2695, 3002, 3049, 3112, 3142, 3142, 3153, 3557
Zero-point energy: 85.9 kcal/mol
Entropy at 298.15 K (vibrations below 60 cm^-1 counted as 60): 411.6 J/(mol K)
Rotational constants (GHz): 3.154, 0.559, 0.546

### O=[N+]([O-])N[C@@H]1C[C@H](S)CO1, C4H8N2O3S

Frequencies (harmonic, cm-1): 30, 70, 86, 177, 198, 204, 235, 325, 396, 471, 491, 595, 642, 700, 779, 804, 834, 875, 909, 937, 970, 1010, 1026, 1073, 1094, 1127, 1160, 1228, 1238, 1281, 1296, 1342, 1349, 1367, 1384, 1392, 1460, 1498, 1527, 1678, 2707, 3014, 3050, 3092, 3132, 3141, 3157, 3554
Zero-point energy: 85.9 kcal/mol
Entropy at 298.15 K (vibrations below 60 cm^-1 counted as 60): 414.1 J/(mol K)
Rotational constants (GHz): 3.394, 0.511, 0.500

### O=[N+]([O-])O[C@@H]1C[C@@H](C2CC2)CO1, C7H11NO4

Frequencies (harmonic, cm-1): 52, 55, 69, 89, 119, 161, 219, 285, 302, 411, 434, 465, 592, 615, 703, 774, 784, 801, 835, 863, 872, 891, 917, 935, 948, 968, 1001, 1012, 1052, 1079, 1087, 1132, 1137, 1147, 1187, 1204, 1213, 1226, 1266, 1299, 1313, 1329, 1347, 1354, 1392, 1407, 1451, 1475, 1486, 1520, 1532, 1708, 3048, 3053, 3068, 3117, 3144, 3144, 3146, 3150, 3159, 3231, 3244
Zero-point energy: 117.3 kcal/mol
Entropy at 298.15 K (vibrations below 60 cm^-1 counted as 60): 443.6 J/(mol K)
Rotational constants (GHz): 2.390, 0.455, 0.433

### O=[N+]([O-])O[C@@H]1C[C@H](C2CC2)CO1, C7H11NO4

Frequencies (harmonic, cm-1): 25, 59, 69, 94, 165, 187, 217, 264, 323, 404, 449, 475, 580, 639, 688, 764, 778, 786, 835, 852, 870, 885, 919, 937, 968, 970, 1002, 1028, 1052, 1078, 1088, 1123, 1139, 1160, 1186, 1204, 1225, 1233, 1267, 1301, 1306, 1322, 1337, 1362, 1385, 1409, 1450, 1474, 1494, 1520, 1524, 1710, 3026, 3044, 3079, 3136, 3141, 3144, 3147, 3150, 3162, 3231, 3244
Zero-point energy: 117.3 kcal/mol
Entropy at 298.15 K (vibrations below 60 cm^-1 counted as 60): 439.2 J/(mol K)
Rotational constants (GHz): 2.827, 0.422, 0.411